Deprotonation enthalpies, calculated (isolated molecules, 298.15 K, ±0.6 kcal/mol)

**COCC(=O)CBr**

ion formed: atom; deprotonation enthalpy (kcal/mol)
CO[CH-]C(=O)CBr: C; 354.2
COCC(=O)[CH-]Br: C; 354.4

**CCC1CC(NC(=O)Nc2nc[nH]n2)([Si](C)(C)C)C1**

CCC1CC(NC(=O)Nc2nc[n-]n2)([Si](C)(C)C)C1: N; 328.7
CCC1CC([N-]C(=O)Nc2nc[nH]n2)([Si](C)(C)C)C1: N; 357.2